Geometry and vibrations, computed (isolated molecules, Å, at the energy minimum)

C[C@H]1[C@H](/N=C/c2nnc[nH]2)[C@H](SC[N+](=O)[O-])C[C@@]1(O)C(=O)O, C11H15N5O5S:

37
C[C@H]1[C@H](/N=C/c2nnc[nH]2)[C@H](SC[N+](=O)[O-])C[C@@]1(O)C(=O)O C11H15N5O5S
N 0.29 4.66 -2.86
C 1.49 0.75 2.33
H -1.80 -2.48 1.77
H 0.19 1.52 -3.38
C 0.29 1.89 -0.60
H 1.29 -0.81 0.18
C 0.51 -1.91 3.03
C -0.77 -1.41 0.15
S -2.04 -1.15 -1.11
H -0.74 -0.73 4.43
N 0.31 4.13 -1.59
C -0.48 -0.88 2.53
H 0.23 3.72 -4.76
O -1.15 -0.35 3.64
H -2.06 -2.04 -3.28
N -0.17 -1.19 -3.11
N 0.28 0.64 -0.82
C 0.27 2.82 -1.71
C 0.25 3.64 -3.69
O 0.96 -1.54 -2.82
H -0.55 1.03 1.73
C 0.20 0.24 1.71
C -1.30 -1.97 -2.51
H 1.33 1.04 3.37
H -0.90 -2.94 -2.24
H -2.34 -0.82 1.54
O 0.72 -2.11 4.20
H 1.75 -3.19 2.48
C 0.33 -0.30 0.28
H 1.88 1.61 1.80
O 1.14 -2.58 2.05
O -0.46 -0.25 -3.84
H -0.30 -2.36 -0.08
C -1.47 -1.48 1.52
H 0.31 2.36 0.38
H 2.27 -0.02 2.30
N 0.24 2.47 -3.02

Vibrational wavenumbers, cm⁻¹: 31, 35, 56, 58, 72, 79, 93, 118, 132, 138, 144, 172, 184, 196, 209, 235, 248, 286, 288, 330, 344, 366, 394, 413, 429, 451, 471, 521, 551, 571, 599, 614, 646, 657, 672, 714, 725, 738, 747, 756, 793, 819, 840, 859, 881, 894, 919, 941, 970, 974, 999, 1020, 1036, 1046, 1053, 1080, 1088, 1114, 1139, 1149, 1168, 1185, 1190, 1215, 1226, 1241, 1258, 1291, 1299, 1303, 1322, 1334, 1341, 1355, 1368, 1392, 1405, 1416, 1421, 1442, 1449, 1463, 1490, 1505, 1512, 1523, 1576, 1616, 1710, 1806, 3030, 3038, 3052, 3053, 3095, 3101, 3106, 3111, 3121, 3126, 3182, 3279, 3533, 3751, 3757
Zero-point energy: 7.703 eV
Entropy at 298.15 K (vibrations below 60 cm^-1 counted as 60): 628.5 J/(mol K)
Rotational constants (GHz): 0.401, 0.179, 0.143

C[C@H]1[C@H](/N=C\c2nnc[nH]2)[C@H](SC[N+](=O)[O-])C[C@]1(O)C(=O)O, C11H15N5O5S:

37
C[C@H]1[C@H](/N=C\c2nnc[nH]2)[C@H](SC[N+](=O)[O-])C[C@]1(O)C(=O)O C11H15N5O5S
N 1.05 -1.18 0.08
H -4.23 -0.72 0.12
H -1.24 1.07 -0.92
C -3.33 -0.13 0.08
H 1.87 3.12 -1.16
C -0.66 -1.09 4.22
C 1.45 1.03 -0.82
H -1.28 -0.53 4.89
O 1.16 1.74 -3.15
H -0.78 0.10 2.49
C 1.19 2.51 -0.58
N -0.06 -2.22 4.50
N 0.61 -2.61 3.37
H 2.47 0.80 -0.52
C 0.48 0.15 -0.02
H 1.82 1.58 -3.84
C 1.00 -1.90 1.13
H 1.33 2.74 0.48
N -3.04 0.32 1.49
S -2.00 -1.15 -0.54
C -0.14 -0.15 -2.33
H 0.25 0.60 0.94
O -2.19 1.20 1.62
H 0.18 2.80 -0.87
C -0.75 0.10 -0.95
N -0.39 -0.71 2.94
H 0.02 -1.21 -2.48
H -3.46 0.78 -0.50
C 2.35 -0.28 -2.83
O -3.60 -0.25 2.40
H 2.05 -1.43 -1.34
H -0.76 0.23 -3.13
C 1.22 0.62 -2.32
C 0.40 -1.70 2.44
O 2.95 0.02 -3.84
H 1.49 -2.87 1.08
O 2.61 -1.38 -2.15

Vibrational wavenumbers, cm⁻¹: 26, 40, 54, 66, 87, 90, 99, 120, 131, 137, 158, 178, 202, 216, 222, 244, 270, 277, 295, 334, 354, 396, 432, 456, 466, 487, 526, 527, 575, 605, 610, 651, 669, 701, 716, 725, 746, 754, 782, 789, 807, 830, 866, 903, 918, 927, 944, 948, 961, 968, 984, 991, 1013, 1022, 1040, 1073, 1076, 1105, 1121, 1141, 1148, 1163, 1209, 1229, 1243, 1265, 1268, 1287, 1294, 1313, 1328, 1333, 1353, 1370, 1378, 1395, 1401, 1422, 1442, 1446, 1447, 1488, 1495, 1498, 1507, 1510, 1556, 1602, 1711, 1809, 3048, 3062, 3067, 3095, 3103, 3105, 3120, 3141, 3148, 3153, 3171, 3190, 3280, 3575, 3659
Zero-point energy: 7.729 eV
Entropy at 298.15 K (vibrations below 60 cm^-1 counted as 60): 614.3 J/(mol K)
Rotational constants (GHz): 0.426, 0.190, 0.158

C[C@H]1[C@H](/N=C\c2nnc[nH]2)[C@H](SC[N+](=O)[O-])C[C@@]1(O)C(=O)O, C11H15N5O5S:

37
C[C@H]1[C@H](/N=C\c2nnc[nH]2)[C@H](SC[N+](=O)[O-])C[C@@]1(O)C(=O)O C11H15N5O5S
C -1.52 0.66 -1.59
H 0.23 -1.01 -0.66
H 1.51 -0.18 2.72
H 0.94 -1.62 1.89
O 3.51 0.25 1.40
O -3.28 2.50 0.05
C 0.42 0.04 -0.41
N -2.00 -1.70 -0.87
N -2.53 2.13 0.96
H -0.89 -0.27 1.32
N -3.69 -0.30 -0.90
C 2.99 -1.83 0.41
H -4.18 0.58 -0.86
H 2.20 0.66 -2.54
H 4.30 -0.30 1.31
O -2.83 1.32 1.81
H 2.41 -1.03 -2.08
C -4.11 -1.51 -0.46
S 0.10 1.84 1.81
C 1.23 -0.58 1.75
N -3.12 -2.37 -0.46
H 3.67 0.15 -1.70
N -0.31 0.93 -1.30
C 1.92 0.30 -0.44
O 2.04 -2.66 -0.05
H -5.12 -1.72 -0.17
O 4.15 -2.13 0.49
C 2.46 -0.46 0.80
C -2.35 -0.46 -1.13
H 2.08 1.35 -0.19
H 2.48 -3.48 -0.30
H -0.93 2.91 -0.11
H -1.26 3.71 1.45
C -1.15 2.75 0.94
C 2.59 -0.00 -1.77
H -2.04 1.38 -2.23
C 0.07 0.17 1.09

Vibrational wavenumbers, cm⁻¹: 23, 36, 45, 55, 65, 69, 91, 102, 112, 142, 155, 184, 191, 219, 222, 243, 260, 264, 273, 322, 350, 395, 406, 428, 448, 465, 492, 543, 565, 570, 585, 602, 610, 636, 640, 678, 688, 706, 714, 765, 783, 820, 828, 853, 868, 896, 911, 924, 936, 972, 992, 1012, 1028, 1038, 1051, 1063, 1088, 1115, 1127, 1145, 1162, 1179, 1196, 1221, 1231, 1238, 1266, 1270, 1294, 1301, 1327, 1336, 1343, 1366, 1376, 1387, 1413, 1414, 1422, 1443, 1448, 1458, 1484, 1503, 1514, 1516, 1555, 1607, 1688, 1800, 3038, 3055, 3070, 3076, 3094, 3109, 3114, 3114, 3123, 3132, 3180, 3282, 3612, 3741, 3768
Zero-point energy: 7.692 eV
Entropy at 298.15 K (vibrations below 60 cm^-1 counted as 60): 628.9 J/(mol K)
Rotational constants (GHz): 0.433, 0.205, 0.167